Length of the C-C bond by substituent (computed, isolated molecules)

{"substituent": "H", "molecule": "CNC(=O)CC=O", "length_of_the_c_c_bond_angstrom": 1.521}
{"substituent": "methylthio", "molecule": "CSCNC(=O)CC=O", "length_of_the_c_c_bond_angstrom": 1.522}
{"substituent": "methyl", "molecule": "CCNC(=O)CC=O", "length_of_the_c_c_bond_angstrom": 1.522}
{"substituent": "dimethylamino", "molecule": "CN(C)CNC(=O)CC=O", "length_of_the_c_c_bond_angstrom": 1.523}
{"substituent": "trifluoromethyl", "molecule": "O=CCC(=O)NCC(F)(F)F", "length_of_the_c_c_bond_angstrom": 1.520}
{"substituent": "formyl", "molecule": "O=CCNC(=O)CC=O", "length_of_the_c_c_bond_angstrom": 1.519}
{"substituent": "ethynyl", "molecule": "C#CCNC(=O)CC=O", "length_of_the_c_c_bond_angstrom": 1.520}
{"substituent": "cyano", "molecule": "N#CCNC(=O)CC=O", "length_of_the_c_c_bond_angstrom": 1.519}
{"substituent": "isopropyl", "molecule": "CC(C)CNC(=O)CC=O", "length_of_the_c_c_bond_angstrom": 1.522}
{"substituent": "fluoro", "molecule": "O=CCC(=O)NCF", "length_of_the_c_c_bond_angstrom": 1.521}
{"substituent": "silyl", "molecule": "O=CCC(=O)NC[SiH3]", "length_of_the_c_c_bond_angstrom": 1.521}
{"substituent": "carboxy", "molecule": "O=CCC(=O)NCC(=O)O", "length_of_the_c_c_bond_angstrom": 1.514}
{"substituent": "methoxy", "molecule": "COCNC(=O)CC=O", "length_of_the_c_c_bond_angstrom": 1.523}
{"substituent": "methoxycarbonyl", "molecule": "COC(=O)CNC(=O)CC=O", "length_of_the_c_c_bond_angstrom": 1.519}
{"substituent": "hydroxymethyl", "molecule": "O=CCC(=O)NCCO", "length_of_the_c_c_bond_angstrom": 1.519}
{"substituent": "aminomethyl", "molecule": "NCCNC(=O)CC=O", "length_of_the_c_c_bond_angstrom": 1.517}
{"substituent": "chloro", "molecule": "O=CCC(=O)NCCl", "length_of_the_c_c_bond_angstrom": 1.520}
{"substituent": "mercapto", "molecule": "O=CCC(=O)NCS", "length_of_the_c_c_bond_angstrom": 1.519}
{"substituent": "acetyl", "molecule": "CC(=O)CNC(=O)CC=O", "length_of_the_c_c_bond_angstrom": 1.514}
{"substituent": "amino", "molecule": "NCNC(=O)CC=O", "length_of_the_c_c_bond_angstrom": 1.521}
{"substituent": "bromo", "molecule": "O=CCC(=O)NCBr", "length_of_the_c_c_bond_angstrom": 1.519}
{"substituent": "nitro", "molecule": "O=CCC(=O)NC[N+](=O)[O-]", "length_of_the_c_c_bond_angstrom": 1.517}
{"substituent": "acetamido", "molecule": "CC(=O)NCNC(=O)CC=O", "length_of_the_c_c_bond_angstrom": 1.518}
{"substituent": "benzyl", "molecule": "O=CCC(=O)NCCc1ccccc1", "length_of_the_c_c_bond_angstrom": 1.522}
{"substituent": "hydroxy", "molecule": "O=CCC(=O)NCO", "length_of_the_c_c_bond_angstrom": 1.518}
{"substituent": "phenyl", "molecule": "O=CCC(=O)NCc1ccccc1", "length_of_the_c_c_bond_angstrom": 1.521}
{"substituent": "tert-butyl", "molecule": "CC(C)(C)CNC(=O)CC=O", "length_of_the_c_c_bond_angstrom": 1.523}
{"substituent": "vinyl", "molecule": "C=CCNC(=O)CC=O", "length_of_the_c_c_bond_angstrom": 1.522}
{"substituent": "ethyl", "molecule": "CCCNC(=O)CC=O", "length_of_the_c_c_bond_angstrom": 1.522}
{"substituent": "cyclopropyl", "molecule": "O=CCC(=O)NCC1CC1", "length_of_the_c_c_bond_angstrom": 1.523}
{"substituent": "methylsulfonyl", "molecule": "CS(=O)(=O)CNC(=O)CC=O", "length_of_the_c_c_bond_angstrom": 1.518}
{"substituent": "acetoxy", "molecule": "CC(=O)OCNC(=O)CC=O", "length_of_the_c_c_bond_angstrom": 1.514}
{"substituent": "carbamoyl", "molecule": "NC(=O)CNC(=O)CC=O", "length_of_the_c_c_bond_angstrom": 1.518}

{"substituent": "nitro", "molecule": "[N-]=[N+]=NCC[N+](=O)[O-]", "length_of_the_c_c_bond_angstrom": 1.509}
{"substituent": "acetyl", "molecule": "CC(=O)CCN=[N+]=[N-]", "length_of_the_c_c_bond_angstrom": 1.515}
{"substituent": "acetamido", "molecule": "CC(=O)NCCN=[N+]=[N-]", "length_of_the_c_c_bond_angstrom": 1.522}
{"substituent": "H", "molecule": "CCN=[N+]=[N-]", "length_of_the_c_c_bond_angstrom": 1.517}
{"substituent": "fluoro", "molecule": "[N-]=[N+]=NCCF", "length_of_the_c_c_bond_angstrom": 1.507}
{"substituent": "isopropyl", "molecule": "CC(C)CCN=[N+]=[N-]", "length_of_the_c_c_bond_angstrom": 1.521}
{"substituent": "aminomethyl", "molecule": "[N-]=[N+]=NCCCN", "length_of_the_c_c_bond_angstrom": 1.521}
{"substituent": "cyano", "molecule": "N#CCCN=[N+]=[N-]", "length_of_the_c_c_bond_angstrom": 1.522}

{"substituent": "methylthio", "molecule": "CSCSC(=O)Cc1ccncc1", "length_of_the_c_c_bond_angstrom": 1.518}
{"substituent": "H", "molecule": "CSC(=O)Cc1ccncc1", "length_of_the_c_c_bond_angstrom": 1.518}
{"substituent": "4-methylphenyl", "molecule": "Cc1ccc(CSC(=O)Cc2ccncc2)cc1", "length_of_the_c_c_bond_angstrom": 1.518}
{"substituent": "carboxy", "molecule": "O=C(O)CSC(=O)Cc1ccncc1", "length_of_the_c_c_bond_angstrom": 1.511}
{"substituent": "trifluoromethyl", "molecule": "O=C(Cc1ccncc1)SCC(F)(F)F", "length_of_the_c_c_bond_angstrom": 1.515}
{"substituent": "amino", "molecule": "NCSC(=O)Cc1ccncc1", "length_of_the_c_c_bond_angstrom": 1.518}